## Computed isomers (isolated molecules, 298.15 K)

### C7H5N5O2 (±0.2 kcal/mol)

isomer: enthalpy above the lowest of these (kcal/mol)
O=Cc1noc(/C=N\c2ncc[nH]2)n1: 6.5
O=Cc1noc(/C=N/c2ncc[nH]2)n1: 0.0

### C15H16N2 (±0.3 kcal/mol)

CC(C)c1cc(/C=C\c2ccccc2)ncn1: 4.0
CC(C)c1cc(/C=C/c2ccccc2)ncn1: 0.0

### C13H17F3N2O4 (±0.3 kcal/mol)

COCc1cnccc1C[C@](O)(/C=C(/N)OC)OC(F)(F)F: 3.1
COCc1cnccc1C[C@](O)(/C=C(\N)OC)OC(F)(F)F: 0.0

### C12H14OS (±0.2 kcal/mol)

C=CC/C=C\O[C@H](C=C)c1cccs1: 0.2
C=CC/C=C/O[C@H](C=C)c1cccs1: 0.0

### C11H19N3S (±0.2 kcal/mol)

C[C@H]1CCCC[C@H](CNc2ncns2)C1: 0.2
C[C@H]1CCCC[C@@H](CNc2ncns2)C1: 0.0

### C13H11NO2 (±0.7 kcal/mol)

O=[N+]([O-])c1ccc2cccc(C3CC3)c2c1: 94.8
NC(=O)c1ccc(Oc2ccccc2)cc1: 16.2
CC(=O)Nc1ccc2cccc(C=O)c2c1: 7.8
CC(=O)c1ccc2cccc(C(N)=O)c2c1: 0.0

### C7H7F3N6O (±0.7 kcal/mol)

C#CN(N)[C@](N)(OC(F)(F)F)c1cncnn1: 82.4
N#CCCC(=O)Nc1nn(C(F)(F)F)nc1N: 0.0

### C5H7NO4S (±0.5 kcal/mol)

CC(=O)CSC(=O)C[N+](=O)[O-]: 93.5
NC(=O)CSC(=O)CC(=O)O: 0.0